Conformers, computed (isolated molecules, atoms numbered as in the SMILES, hydrogens last, ±0.4 kJ/mol)

**C[S@@](=O)/C=C/C=C\C=C/B(O)O**

conformer  shape                                                                                          relative energy (kJ/mol)
1          C1-S2-C4-C5 -118°; C4-C5-C6-C7 -178°; C6-C7-C8-C9 180°; C8-C9-B10-O11 0°; C9-B10-O11-H22 180°  0.00
2          C1-S2-C4-C5 121°; C4-C5-C6-C7 179°; C6-C7-C8-C9 179°; C8-C9-B10-O11 -177°; C9-B10-O11-H22 1°   7.69
3          C1-S2-C4-C5 -118°; C4-C5-C6-C7 -178°; C6-C7-C8-C9 179°; C8-C9-B10-O11 0°; C9-B10-O11-H22 180°  11.66

**C[S@@](=O)/C=C/C=C/C=C/C#N**

conformer  shape                                                   relative energy (kJ/mol)
1          C1-S2-C4-C5 -119°; C4-C5-C6-C7 -179°; C6-C7-C8-C9 180°  0.00
2          C1-S2-C4-C5 121°; C4-C5-C6-C7 179°; C6-C7-C8-C9 180°    8.54
3          C1-S2-C4-C5 -119°; C4-C5-C6-C7 23°; C6-C7-C8-C9 180°    12.59
4          C1-S2-C4-C5 -118°; C4-C5-C6-C7 -23°; C6-C7-C8-C9 180°   13.23
5          C1-S2-C4-C5 -119°; C4-C5-C6-C7 -179°; C6-C7-C8-C9 -26°  13.71